## Calculated conformers (isolated molecules, atoms numbered as in the SMILES, hydrogens last, ±0.1 kcal/mol)

### CC(=O)c1cncc(CN)c1

| conformer | shape | energy above the lowest (kcal/mol) |
| --- | --- | --- |
| 1 | C1-C2-C4-C5 -1°; C7-C8-C9-N10 -50°; C8-C9-N10-H19 -67° | 0.00 |
| 2 | C1-C2-C4-C5 -1°; C7-C8-C9-N10 128°; C8-C9-N10-H19 -67° | 0.14 |
| 3 | C1-C2-C4-C5 -2°; C7-C8-C9-N10 -100°; C8-C9-N10-H19 56° | 0.16 |
| 4 | C1-C2-C4-C5 180°; C7-C8-C9-N10 -135°; C8-C9-N10-H19 -175° | 0.17 |
| 5 | C1-C2-C4-C5 -179°; C7-C8-C9-N10 -96°; C8-C9-N10-H19 58° | 1.15 |

### C[P@](COC(F)(F)F)[C@H]1CCO[C@@H]2CC[C@H]21

| conformer | shape | energy above the lowest (kcal/mol) |
| --- | --- | --- |
| 1 | C1-P2-C3-O4 170°; P2-C3-O4-C5 -179°; C3-O4-C5-F6 179°; C1-P2-C9-C10 158°; P2 on C9 axial; C14 on C13 equatorial; C15 on C16 equatorial | 0.00 |
| 2 | C1-P2-C3-O4 -54°; P2-C3-O4-C5 -178°; C3-O4-C5-F6 60°; C1-P2-C9-C10 163° | 0.21 |
| 3 | C1-P2-C3-O4 -44°; P2-C3-O4-C5 173°; C3-O4-C5-F6 -61°; C1-P2-C9-C10 72°; P2 on C9 axial; C14 on C13 equatorial; C15 on C16 equatorial | 1.64 |
| 4 | C1-P2-C3-O4 174°; P2-C3-O4-C5 167°; C3-O4-C5-F6 56°; C1-P2-C9-C10 164° | 2.51 |
| 5 | C1-P2-C3-O4 70°; P2-C3-O4-C5 178°; C3-O4-C5-F6 179°; C1-P2-C9-C10 164° | 2.55 |

### C=CO[C@H](/C=C\S)CO

| conformer | shape | energy above the lowest (kcal/mol) |
| --- | --- | --- |
| 1 | C1-C2-O3-C4 1°; C2-O3-C4-C5 -76°; O3-C4-C5-C6 141°; C5-C6-S7-H16 -163°; O3-C4-C8-O9 -60° | 0.00 |
| 2 | C1-C2-O3-C4 3°; C2-O3-C4-C5 -76°; O3-C4-C5-C6 146°; C5-C6-S7-H16 10°; O3-C4-C8-O9 -60° | 0.71 |
| 3 | C1-C2-O3-C4 176°; C2-O3-C4-C5 -71°; O3-C4-C5-C6 129°; C5-C6-S7-H16 -163°; O3-C4-C8-O9 -59° | 1.59 |
| 4 | C1-C2-O3-C4 0°; C2-O3-C4-C5 -74°; O3-C4-C5-C6 138°; C5-C6-S7-H16 14°; O3-C4-C8-O9 60° | 2.08 |
| 5 | C1-C2-O3-C4 0°; C2-O3-C4-C5 -75°; O3-C4-C5-C6 146°; C5-C6-S7-H16 32°; O3-C4-C8-O9 -170° | 2.39 |

### C#C[C@]12CCSC[C@@]1(F)CC2

| conformer | shape | energy above the lowest (kcal/mol) |
| --- | --- | --- |
| 1 | C2 on C3 axial; C11 on C3 axial; F9 on C8 equatorial; C10 on C8 axial | 0.00 |
| 2 | differs in other angles | 0.66 |
| 3 | differs in other angles | 1.51 |
| 4 | differs in other angles | 2.61 |

### C=CCCC(=O)OC(=O)Cc1ccc(N)cc1

| conformer | shape | energy above the lowest (kcal/mol) |
| --- | --- | --- |
| 1 | C1-C2-C3-C4 -116°; C2-C3-C4-C5 176°; C3-C4-C5-O6 0°; C4-C5-O7-C8 146°; C5-O7-C8-O9 147° | 0.00 |
| 2 | C1-C2-C3-C4 -5°; C2-C3-C4-C5 -63°; C3-C4-C5-O6 133°; C4-C5-O7-C8 -51°; C5-O7-C8-O9 -13° | 0.18 |
| 3 | C1-C2-C3-C4 -119°; C2-C3-C4-C5 61°; C3-C4-C5-O6 -126°; C4-C5-O7-C8 46°; C5-O7-C8-O9 8° | 0.27 |
| 4 | C1-C2-C3-C4 110°; C2-C3-C4-C5 -61°; C3-C4-C5-O6 129°; C4-C5-O7-C8 -162°; C5-O7-C8-O9 -140° | 0.89 |
| 5 | C1-C2-C3-C4 -117°; C2-C3-C4-C5 -178°; C3-C4-C5-O6 -122°; C4-C5-O7-C8 157°; C5-O7-C8-O9 142° | 1.37 |

### O=C(CS)N[C@H](O)Cc1nnncc1C(=O)N[C@H]1CCCCO1

| conformer | shape | energy above the lowest (kcal/mol) |
| --- | --- | --- |
| 1 | O1-C2-C3-S4 169°; C2-C3-S4-H26 -70°; O1-C2-N5-C6 -2°; C2-N5-C6-O7 -55°; N5-C6-O7-H29 58°; N17 on C18 equatorial; hydrogen bond N5-H···N10 2.18 Å; hydrogen bond O7-H···O1 2.00 Å; hydrogen bond N17-H···O7 1.90 Å | 0.00 |
| 2 | O1-C2-C3-S4 -94°; C2-C3-S4-H26 -99°; O1-C2-N5-C6 -7°; C2-N5-C6-O7 -66°; N5-C6-O7-H29 68°; N17 on C18 equatorial | 6.43 |
| 3 | O1-C2-C3-S4 -152°; C2-C3-S4-H26 62°; O1-C2-N5-C6 13°; C2-N5-C6-O7 -155°; N5-C6-O7-H29 67°; N17 on C18 equatorial | 7.25 |